# Enthalpies of homolysis (computed, gas phase, 298.15 K, some bonds left out, ±2 kJ/mol)

## BrN1CCOC(Cc2ccccc2)C1

bond	radicals formed	enthalpy of homolysis (kJ/mol)
Br-N	[Br] (bromine atom) + c1ccc(CC2C[N]CCO2)cc1	200.1
C-C	BrN1C[CH]OCC1 + [CH2]c1ccccc1 (benzyl radical)	323.2
C-C	[CH2]C1CN(Br)CCO1 + [c]1ccccc1 (phenyl radical)	433.9
C-H	BrN1C[CH]OC(Cc2ccccc2)C1 + [H] (hydrogen atom)	404.6
C-H	BrN1CCO[C](Cc2ccccc2)C1 + [H] (hydrogen atom)	400.7
C-H	BrN1CCOC([CH]c2ccccc2)C1 + [H] (hydrogen atom)	378.7
C-H	BrN1CCOC(Cc2[c]cccc2)C1 + [H] (hydrogen atom)	473.7
C-H	BrN1CCOC(Cc2c[c]ccc2)C1 + [H] (hydrogen atom)	469.0
C-H	BrN1CCOC(Cc2cc[c]cc2)C1 + [H] (hydrogen atom)	472.0

## OC(=CC1CC1)CC1CCC1

bond	radicals formed	enthalpy of homolysis (kJ/mol)
C-O	[OH] (hydroxyl radical) + [C](=CC1CC1)CC1CCC1	462.8
C-C	[CH]=C(O)CC1CCC1 + [CH]1CC1	471.7
C-C	O[C]=CC1CC1 + [CH2]C1CCC1	431.2
C-C	[CH2]C(O)=CC1CC1 + [CH]1CCC1	327.1
O-H	[O]C(=CC1CC1)CC1CCC1 + [H] (hydrogen atom)	333.9
C-H	OC(=[C]C1CC1)CC1CCC1 + [H] (hydrogen atom)	459.3
C-H	OC(=C[C]1CC1)CC1CCC1 + [H] (hydrogen atom)	392.1
C-H	OC(=CC1[CH]C1)CC1CCC1 + [H] (hydrogen atom)	452.0
C-H	OC([CH]C1CCC1)=CC1CC1 + [H] (hydrogen atom)	363.6
C-H	OC(=CC1CC1)C[C]1CCC1 + [H] (hydrogen atom)	413.4
C-H	OC(=CC1CC1)CC1[CH]CC1 + [H] (hydrogen atom)	420.2
C-H	OC(=CC1CC1)CC1C[CH]C1 + [H] (hydrogen atom)	418.2

## CS(=O)(=O)CC(B(O)OC#N)c1nsc(C=O)n1

bond	radicals formed	enthalpy of homolysis (kJ/mol)
C-S	[CH3] (methyl radical) + N#COB(O)C(C[S](=O)=O)c1nsc(C=O)n1	307.1
C-S	C[S](=O)=O + [CH2]C(B(O)OC#N)c1nsc(C=O)n1	304.1
C-C	[CH2]S(C)(=O)=O + N#COB(O)[CH]c1nsc(C=O)n1	339.1
C-B	CS(=O)(=O)C[CH]c1nsc(C=O)n1 + N#CO[B]O	401.6
B-O	CS(=O)(=O)CC([B]O)c1nsc(C=O)n1 + N#C[O]	489.5
C-O	CS(=O)(=O)CC(B([O])O)c1nsc(C=O)n1 + [C]#N	483.8
C-C	CS(=O)(=O)C[CH]B(O)OC#N + O=Cc1n[c]ns1	424.7
C-C	CS(=O)(=O)CC(B(O)OC#N)c1n[c]sn1 + [CH]=O (formyl radical)	402.8
C-H	[CH2]S(=O)(=O)CC(B(O)OC#N)c1nsc(C=O)n1 + [H] (hydrogen atom)	438.3
C-H	CS(=O)(=O)[CH]C(B(O)OC#N)c1nsc(C=O)n1 + [H] (hydrogen atom)	420.6
C-H	CS(=O)(=O)C[C](B(O)OC#N)c1nsc(C=O)n1 + [H] (hydrogen atom)	360.3
O-H	CS(=O)(=O)CC(B([O])OC#N)c1nsc(C=O)n1 + [H] (hydrogen atom)	500.2
C-H	CS(=O)(=O)CC(B(O)OC#N)c1nsc([C]=O)n1 + [H] (hydrogen atom)	391.1

## CC(C)C(C)O

bond	radicals formed	enthalpy of homolysis (kJ/mol)
C-C	[CH3] (methyl radical) + C[CH]C(C)O	368.7
C-C	C[CH]C (isopropyl radical) + C[CH]O	351.6
C-C	CC(C)[CH]O + [CH3] (methyl radical)	362.0
C-O	C[CH]C(C)C + [OH] (hydroxyl radical)	398.6
C-H	[CH2]C(C)C(C)O + [H] (hydrogen atom)	425.3
C-H	C[C](C)C(C)O + [H] (hydrogen atom)	403.5
C-H	C[C](O)C(C)C + [H] (hydrogen atom)	394.3
C-H	[CH2]C(O)C(C)C + [H] (hydrogen atom)	425.1
O-H	CC(C)C(C)[O] + [H] (hydrogen atom)	442.4

## CC=CCCC

bond	radicals formed	enthalpy of homolysis (kJ/mol)
C-C	[CH3] (methyl radical) + [CH]=CCCC	424.4
C-C	[CH]=CC + [CH2]CC	421.1
C-C	[CH2]C=CC + [CH2]C (ethyl radical)	309.2
C-C	[CH2]CC=CC + [CH3] (methyl radical)	375.0
C-H	[CH2]C=CCCC + [H] (hydrogen atom)	364.7
C-H	C[C]=CCCC + [H] (hydrogen atom)	452.9
C-H	CC=[C]CCC + [H] (hydrogen atom)	453.6
C-H	CC=C[CH]CC + [H] (hydrogen atom)	357.0
C-H	C[CH]CC=CC + [H] (hydrogen atom)	414.2
C-H	[CH2]CCC=CC + [H] (hydrogen atom)	423.8

## CS(=O)(=O)N1CCC(CN)C1

bond	radicals formed	enthalpy of homolysis (kJ/mol)
C-S	[CH3] (methyl radical) + NCC1CCN([S](=O)=O)C1	304.6
N-S	C[S](=O)=O + NCC1CC[N]C1	292.4
C-C	CS(=O)(=O)N1C[CH]CC1 + [CH2]N	338.0
C-N	[CH2]C1CCN(S(C)(=O)=O)C1 + [NH2] (amino radical)	358.9
C-H	[CH2]S(=O)(=O)N1CCC(CN)C1 + [H] (hydrogen atom)	431.3
C-H	CS(=O)(=O)N1[CH]CC(CN)C1 + [H] (hydrogen atom)	388.1
C-H	CS(=O)(=O)N1C[CH]C(CN)C1 + [H] (hydrogen atom)	414.4
C-H	CS(=O)(=O)N1CC[C](CN)C1 + [H] (hydrogen atom)	404.7
C-H	CS(=O)(=O)N1CCC([CH]N)C1 + [H] (hydrogen atom)	387.5
N-H	CS(=O)(=O)N1CCC(C[NH])C1 + [H] (hydrogen atom)	417.2
C-H	CS(=O)(=O)N1[CH]C(CN)CC1 + [H] (hydrogen atom)	388.7